Electron affinities of radicals (calculated, isolated molecules, 298.15 K, from a machine-learned potential, ±2 kJ/mol)

radical	anion	electron affinity (kJ/mol)
[CH2]C(=O)N=Cc1ccncc1	[CH2-]C(=O)N=Cc1ccncc1	235.4